Enthalpies of isomers, computed (isolated molecules, 298.15 K, ±0.2 kcal/mol)

C8H11ClO:

isomer: enthalpy above the lowest of these (kcal/mol)
CC(=O)C[C@H]1C[C@H]1/C=C/Cl: 1.2
CC(=O)C[C@H]1C[C@@H]1/C=C/Cl: 1.0
CC(=O)C[C@H]1C[C@H]1/C=C\Cl: 0.9
CC(=O)C[C@H]1C[C@@H]1/C=C\Cl: 0.0

C12H16N2S:

C=C[C@H](S/C=C\c1ccncc1)N(C)C: 0.6
C=C[C@H](S/C=C/c1ccncc1)N(C)C: 0.0

C12H12O:

O=C/C=C\C=C/Cc1ccccc1: 4.6
O=C/C=C\C=C\Cc1ccccc1: 2.4
O=C/C=C/C=C\Cc1ccccc1: 1.7
O=C/C=C/C=C/Cc1ccccc1: 0.0